Electron affinities of radicals (computed, isolated molecules, 298.15 K, machine-learned potential, ±0.5 kcal/mol):

| radical | anion | electron affinity (kcal/mol) |
| --- | --- | --- |
| CSc1cc([NH])n[nH]1 | CSc1cc([NH-])n[nH]1 | 34.3 |
| CSC1=CC(N)=N[N]1 | CSc1cc(N)n[n-]1 | 53.7 |
| CCCC(C)[CH]C(=O)O | CCCC(C)[CH-]C(=O)O | 40.9 |
| CCCC(C)CC([O])=O | CCCC(C)CC(=O)[O-] | 78.6 |
| O=C([CH]O)CCF | O=C([CH-]O)CCF | 39.3 |
| [O]CC(=O)CCF | O=C(C[O-])CCF | 58.9 |
| O=C([CH]CF)CO | O=C([CH-]CF)CO | 59.5 |
| COC(=O)[N]CC(N)=O | COC(=O)[N-]CC(N)=O | 74.8 |
| COC(=O)N[CH]C(N)=O | COC(=O)N[CH-]C(N)=O | 33.3 |
| COC(=O)NCC([NH])=O | COC(=O)NCC([NH-])=O | 77.8 |
| [O]C(=O)CCCBr | O=C([O-])CCCBr | 84.7 |
| O=C(O)[CH]CCBr | O=C(O)[CH-]CCBr | 50.1 |
| CC[CH]C(=O)N=CF | CC[CH-]C(=O)N=CF | 50.7 |
| [CH2]S(=O)(=O)OCCl | [CH2-]S(=O)(=O)OCCl | 66.2 |
| CSC1(C[O])CC1 | CSC1(C[O-])CC1 | 49.8 |